Tautomers (calculated, gas phase, 298.15 K, ±3 kJ/mol)

tautomer A	tautomer B	ΔH (A to B) (kJ/mol)	ΔG (A to B) (kJ/mol)	B at equilibrium (%)
O=C(Cc1ccccc1)c1cccc(Cl)c1	OC(=Cc1ccccc1)c1cccc(Cl)c1	28.9	28.4	<1
O=C(Cc1ccccc1)c1cccc(F)c1	OC(=Cc1ccccc1)c1cccc(F)c1	29.0	28.7	<1
O=C(Cc1ccccc1)c1cccc(O)c1	O=C1C=CC=C(C(O)=Cc2ccccc2)C1	96.0	93.2	<1
O=C(Cc1ccccc1)c1cccc(O)c1	OC(=Cc1ccccc1)c1cccc(O)c1	30.8	30.6	<1
O=C(Cc1ccccc1)c1cccc(O)c1	O=C1C=CC=C(C(=O)Cc2ccccc2)C1	73.5	69.8	<1
O=C(Cc1ccccc1)c1ccccc1	OC(=Cc1ccccc1)c1ccccc1	30.2	30.2	<1
O=C(O)CC(=O)c1cccc(C2CC2)c1	O=C(O)C=C(O)c1cccc(C2CC2)c1	-8.8	-5.3	90
O=C(O)CC(=O)c1cccc(C2CC2)c1	O=C(C=C(O)O)c1cccc(C2CC2)c1	15.1	19.0	<1
O=C(O)CC(=O)c1cccc(S)c1	O=C(C=C(O)O)C1=CC=CC(=S)C1	118.6	121.6	<1
O=C(O)CC(=O)c1cccc(S)c1	O=C(O)CC(=O)C1=CC=CC(=S)C1	102.4	102.1	<1
O=C(O)CC(=O)c1cccc(S)c1	O=C(O)C=C(O)c1cccc(S)c1	-11.1	-8.2	96
O=C(O)CC(=O)c1cccc(S)c1	O=C(O)C=C(O)C1=CC=CC(=S)C1	85.2	88.2	<1